Geometry (computed, isolated molecules, Å, at the energy minimum)

19
C5H8N2O4
H 0.1567 1.4706 -2.0246
H 1.5036 1.1086 0.6205
H 1.5371 -2.6912 -0.9336
C 0.5224 -0.2671 -0.7760
H 0.8329 -0.3336 1.3959
C 0.6953 -2.5569 -0.2490
O -1.9966 2.1533 2.0977
O -0.1421 -1.5060 -0.6860
H 1.4912 -0.3917 -1.2661
O -0.0179 1.5894 2.8138
C -0.4017 0.6803 -1.5218
N -0.9044 1.6528 1.9754
C -1.2597 1.3372 -0.4589
H 0.0906 -3.4579 -0.2401
H -1.0206 0.1666 -2.2507
C 0.6837 0.3895 0.6007
O -2.2544 1.9819 -0.6125
H 1.0828 -2.3826 0.7575
N -0.5991 1.0569 0.7578
SMILES: CO[C@H]1CC(=O)N([N+](=O)[O-])C1